## Acidities (calculated, isolated molecules, 298.15 K, machine-learned potential, ±2 kJ/mol)

### CC(=O)NC(CCCl)C[N+](=O)[O-]

ion formed: atom, deprotonation enthalpy (kJ/mol)
CC(=O)NC([CH-][N+](=O)[O-])CCCl: C, 1415
CC(=O)[N-]C(CCCl)C[N+](=O)[O-]: N, 1433
[CH2-]C(=O)NC(CCCl)C[N+](=O)[O-]: C, 1513

### Nc1cc(-c2ccc([N+](=O)[O-])cc2)n[nH]1

Nc1cc(-c2ccc([N+](=O)[O-])cc2)n[n-]1: N, 1401
[NH-]c1cc(-c2ccc([N+](=O)[O-])cc2)n[nH]1: N, 1451

### CC(=O)NCC(O)CC#N

CC(=O)[N-]CC(O)CC#N: N, 1434
CC(=O)NCC([O-])CC#N: O, 1466
[CH2-]C(=O)NCC(O)CC#N: C, 1497
CC(=O)NCC(O)[CH-]C#N: C, 1502

### NC(=O)c1cc2ccccc2o1

[NH-]C(=O)c1cc2ccccc2o1: N, 1477

### C=C(C)C(=O)C1CC1

C=C(C)C(=O)[C-]1CC1: C, 1578

### CCC(N)C(=O)NCC(C)C

CCC(N)C(=O)[N-]CC(C)C: N, 1491
CCC([NH-])C(=O)NCC(C)C: N, 1576
CC[C-](N)C(=O)NCC(C)C: C, 1578

### Nc1ccc(C(=O)Cc2cccs2)cc1

Nc1ccc(C(=O)[CH-]c2cccs2)cc1: C, 1450
[NH-]c1ccc(C(=O)Cc2cccs2)cc1: N, 1460